**Calculated tautomeric equilibria (gas phase, 298.15 K, ±1.9 kJ/mol)**

tautomer A: tautomer B, ΔH (A to B) (kJ/mol), ΔG (A to B) (kJ/mol)
N#CCC#CC[N+](=O)[O-]: N#CCC#CC=[N+]([O-])O, 27.4, 27.8
NC(=O)CC#CCBr: N=C(O)CC#CCBr, 52.0, 53.3
NC(=O)CC#CCBr: NC(O)=CC#CCBr, 64.7, 65.6
NC(=O)CC#CCC(N)=O: N=C(O)CC#CCC(N)=O, 54.6, 54.8
NC(=O)CC#CCC(N)=O: N=C(O)CC#CC=C(N)O, 117.9, 119.5
NC(=O)CC#CCC(N)=O: N=C(O)CC#CCC(=N)O, 103.0, 106.8
NC(=O)CC#CCC(N)=O: NC(O)=CC#CC=C(N)O, 132.1, 133.7
NC(=O)CC#CCCc1ccccc1: NC(O)=CC#CCCc1ccccc1, 68.3, 69.2
NC(=O)CC#CCCc1ccccc1: N=C(O)CC#CCCc1ccccc1, 52.6, 53.5
NC(=O)CC#CCCl: NC(O)=CC#CCCl, 64.9, 66.0
NC(=O)CC#CCCl: N=C(O)CC#CCCl, 51.7, 53.1
NC(=O)CC#CCO: NC(O)=CC#CCO, 63.7, 65.1
NC(=O)CC#CCO: N=C(O)CC#CCO, 50.3, 51.7
NC(=O)CC#CC[N+](=O)[O-]: N=C(O)CC#CC[N+](=O)[O-], 56.1, 56.6
NC(=O)CC#CC[N+](=O)[O-]: NC(O)=CC#CC=[N+]([O-])O, 88.9, 88.8
NC(=O)CC#CC[N+](=O)[O-]: NC(=O)CC#CC=[N+]([O-])O, 29.1, 29.7
NC(=O)CC#CC[N+](=O)[O-]: NC(O)=CC#CC[N+](=O)[O-], 65.1, 66.0
NC(=O)CC#CCc1ccccc1: NC(O)=CC#CCc1ccccc1, 68.7, 70.0
NC(=O)CC#CCc1ccccc1: N=C(O)CC#CCc1ccccc1, 50.5, 51.9